Conformers, computed (isolated molecules, atoms numbered as in the SMILES, hydrogens last, from a machine-learned potential, ±0.1 kcal/mol)

O=CC[C@H](CF)CC(F)(F)F:

conformer: shape, relative energy (kcal/mol)
- 1: O1-C2-C3-C4 -4°; C2-C3-C4-C5 -69°; C3-C4-C5-F6 -64°; C3-C4-C7-C8 -72°; C4-C7-C8-F9 69°, 0.00
- 2: O1-C2-C3-C4 -3°; C2-C3-C4-C5 68°; C3-C4-C5-F6 57°; C3-C4-C7-C8 -59°; C4-C7-C8-F9 71°, 0.25
- 3: O1-C2-C3-C4 -4°; C2-C3-C4-C5 -71°; C3-C4-C5-F6 -64°; C3-C4-C7-C8 -171°; C4-C7-C8-F9 169°, 0.39
- 4: O1-C2-C3-C4 -3°; C2-C3-C4-C5 -71°; C3-C4-C5-F6 178°; C3-C4-C7-C8 -75°; C4-C7-C8-F9 65°, 0.88
- 5: O1-C2-C3-C4 -105°; C2-C3-C4-C5 -166°; C3-C4-C5-F6 60°; C3-C4-C7-C8 -156°; C4-C7-C8-F9 -61°, 1.80

O=CC[C@H](CF)COc1ccccc1:

- 1: O1-C2-C3-C4 -2°; C2-C3-C4-C5 -73°; C3-C4-C5-F6 -63°; C3-C4-C7-O8 -63°; C4-C7-O8-C9 179°, 0.00
- 2: O1-C2-C3-C4 -5°; C2-C3-C4-C5 -71°; C3-C4-C5-F6 -58°; C3-C4-C7-O8 -174°; C4-C7-O8-C9 -179°, 0.34
- 3: O1-C2-C3-C4 3°; C2-C3-C4-C5 -164°; C3-C4-C5-F6 -57°; C3-C4-C7-O8 -175°; C4-C7-O8-C9 -178°, 0.60
- 4: O1-C2-C3-C4 -2°; C2-C3-C4-C5 -72°; C3-C4-C5-F6 -62°; C3-C4-C7-O8 -59°; C4-C7-O8-C9 -77°, 0.99
- 5: O1-C2-C3-C4 -5°; C2-C3-C4-C5 -71°; C3-C4-C5-F6 -58°; C3-C4-C7-O8 -177°; C4-C7-O8-C9 79°, 1.23